Calculated proton affinities (isolated molecules, 298.15 K, machine-learned potential, ±0.02 eV):

CSc1ccccc1CO

ion formed: atom | proton affinity (eV)
C[SH+]c1ccccc1CO: S | 8.952

CSc1ccccc1Cl

C[SH+]c1ccccc1Cl: S | 8.735

CSc1ccccc1N

CSc1ccccc1[NH3+]: N | 9.273
C[SH+]c1ccccc1N: S | 8.822

CSc1ccccc1N(C)C

CSc1ccccc1[NH+](C)C: N | 10.034
C[SH+]c1ccccc1N(C)C: S | 9.031

CSc1ccccc1NC(C)=O

CSc1ccccc1NC(C)=[OH+]: O | 9.315

CSc1ccccc1S

C[SH+]c1ccccc1S: S | 8.755

CSc1ccccc1S(C)(=O)=O

C[SH+]c1ccccc1S(C)(=O)=O: S | 8.820
CSc1ccccc1S(C)(=O)=[OH+]: O | 8.745

Cc1ccccc1C#N

Cc1ccccc1C#[NH+]: N | 8.489

Cc1ccccc1C(=O)O

Cc1ccccc1C(O)=[OH+]: O | 8.603